Isomers of C12H15N (computed, gas phase, 298.15 K, ±0.2 kcal/mol)

isomer                  ΔH relative to the lowest isomer listed (kcal/mol)
C(/CC1CC1)=N\Cc1ccccc1  0.0
C(/CC1CC1)=N/Cc1ccccc1  2.5